A distorted molecule, calculated positions (Å), displacements from the relaxed shape (Å), forces (kJ/mol/Å, ±0.9) and work on the way back, half of force times distance (kJ/mol). Atoms in the order of the SMILES, hydrogens last

CC(=O)OC(=S)COc1ccccc1:

atom	x (Å)	y (Å)	z (Å)	dx (Å)	dy (Å)	dz (Å)	Fx (kJ/mol/Å)	Fy (kJ/mol/Å)	Fz (kJ/mol/Å)	work (kJ/mol)
C1	-2.095	-0.086	2.095	0.022	-0.007	-0.003	-118.1	101.6	-17.1	1.6
C2	-0.885	0.790	2.291	0.040	-0.003	-0.007	-127.7	14.0	7.4	2.6
O3	-0.911	1.968	2.545	-0.011	0.011	-0.013	73.8	-103.8	-21.4	0.8
O4	0.243	-0.006	2.152	0.007	-0.042	-0.037	52.3	140.9	-5.0	2.7
C5	1.417	0.685	1.851	0.022	0.021	0.000	-48.0	-46.2	-64.5	1.0
S6	2.790	0.307	2.564	0.001	0.014	-0.004	42.8	-2.8	31.5	0.1
C7	1.316	1.680	0.675	0.039	0.015	-0.041	-318.1	-44.7	242.0	11.5
O8	0.183	1.398	-0.131	0.011	-0.021	-0.007	-2.0	126.6	61.4	1.6
C9	0.210	0.355	-0.958	-0.023	0.026	-0.006	131.2	-228.5	-108.2	4.2
C10	-0.895	0.133	-1.780	0.002	0.011	-0.040	-1.8	34.7	99.1	1.8
C11	-0.926	-0.984	-2.615	0.018	-0.028	-0.007	-204.2	168.7	-26.2	4.1
C12	0.138	-1.809	-2.710	0.006	0.028	-0.012	-42.2	-161.6	-111.3	1.7
C13	1.226	-1.604	-1.930	-0.026	0.018	-0.021	187.0	-110.4	52.7	4.0
C14	1.301	-0.581	-1.036	-0.015	-0.040	-0.006	-20.2	248.5	109.8	5.1
H15	-3.060	0.461	2.303	-0.042	-0.024	-0.006	125.4	-34.8	-23.0	2.1
H16	-2.064	-0.937	2.742	-0.014	0.015	-0.001	20.9	-54.7	30.3	0.6
H17	-2.113	-0.435	1.059	0.007	-0.008	-0.006	8.8	-1.0	12.9	0.0
H18	2.192	1.674	0.162	-0.024	0.003	-0.003	242.7	7.3	-149.6	2.7
H19	1.104	2.640	1.159	-0.004	-0.009	0.014	14.7	-3.5	-43.1	0.3
H20	-1.729	0.816	-1.611	-0.010	-0.005	0.051	6.1	-26.8	-46.5	1.1
H21	-1.839	-1.113	-3.211	-0.017	-0.004	0.009	52.8	-17.6	20.8	0.3
H22	0.083	-2.678	-3.354	-0.012	0.000	0.021	9.9	9.6	-2.7	0.1
H23	2.050	-2.320	-1.962	-0.044	-0.022	0.004	-17.7	27.5	-9.4	-0.1
H24	2.215	-0.385	-0.442	0.019	0.020	-0.022	-68.7	-43.2	-40.2	0.6

Sum of the work: 50.6 kJ/mol. Energy above the relaxed shape: 50.0 kJ/mol